Calculated heats of reaction (gas phase, 298.15 K, ±3 kJ/mol)

reaction: type | reaction enthalpy (kJ/mol)
C=C(C)BCc1ccc(OC)cc1 + water, O -> COc1ccc(CBC(C)CO)cc1: addition of water to the C=C bond | -13
C=C(C)BCc1ccc(OC)cc1 + 1,3-butadiene, C=CC=C -> COc1ccc(CBC2(C)CC=CCC2)cc1: Diels-Alder reaction with 1,3-butadiene | -140
C=C(C)BCc1ccc(OC)cc1 + bromine, BrBr -> COc1ccc(CBC(C)(Br)CBr)cc1: addition of bromine to the C=C bond | -125
C=C(C)BCc1ccc(OC)cc1 + chlorine, ClCl -> C=C(BCc1ccc(OC)cc1)CCl + hydrogen chloride, Cl: chlorination of a saturated carbon | -117
C=C(C)BCc1ccc(OC)cc1 + chlorine, ClCl -> C=C(C)BCc1ccc(OC)c(Cl)c1 + hydrogen chloride, Cl: chlorination of the aromatic ring | -117
C=C(C)BCc1ccc(OC)cc1 + hydrogen chloride, Cl -> COc1ccc(CBC(C)(C)Cl)cc1: addition of hydrogen chloride to the C=C bond | -67
C=C(C)BCc1ccc(OC)cc1 + chlorine, ClCl -> C=C(C)BCc1ccc(OC)cc1Cl + hydrogen chloride, Cl: chlorination of the aromatic ring | -131
C=C(C)BCc1ccc(OC)cc1 + hydrogen, [H][H] -> COc1ccc(CBC(C)C)cc1: hydrogenation of the C=C bond | -103